Enthalpies of isomers of C9H10O4, computed (gas phase, 298.15 K, machine-learned potential, ±1 kJ/mol)

| isomer | relative enthalpy (kJ/mol) |
| --- | --- |
| CC#C[C@H](O)/C=C/C(=O)C(=O)OC | 0.0 |
| CC#C[C@H](O)/C=C\C(=O)C(=O)OC | 3.4 |